Tautomeric equilibria (calculated, isolated molecules, 298.15 K, ±3 kJ/mol):

tautomer A	tautomer B	ΔH (A to B) (kJ/mol)	ΔG (A to B) (kJ/mol)
C#CCNC(=O)C(CNC(C)=O)C(C)C	C#CCNC(O)=C(CNC(=C)O)C(C)C	214.7	216.9
C#CCNC(=O)C(CNC(C)=O)C(C)C	C#CCN=C(O)C(CNC(=C)O)C(C)C	180.7	184.0
C#CCNC(=O)C(CNC(C)=O)C(C)C	C#CCNC(=O)C(CNC(=C)O)C(C)C	113.3	117.6
C#CCNC(=O)C(CNC(C)=O)C(C)C	C#CCNC(O)=C(CN=C(C)O)C(C)C	169.8	171.5
O=C(CBr)OC[N+](=O)[O-]	[O-][N+](O)=COC(O)=CBr	162.4	161.9
O=C(CBr)OC[N+](=O)[O-]	O=[N+]([O-])COC(O)=CBr	96.5	97.4
O=C(CBr)OC[N+](=O)[O-]	O=C(CBr)OC=[N+]([O-])O	72.5	70.8